Computed positions (Å) and forces (eV/Å, ±0.009), a distorted molecule. Atoms in the order of the SMILES, hydrogens last

COP(=O)(OC)[C@@H]1CCC[C@H](S)C1

Energy above the relaxed shape: 7.515 eV

atom x y z Fx Fy Fz
C1 -2.137 -2.834 -0.438 -4.461 -0.737 1.415
O2 -1.321 -1.830 -0.011 2.492 2.704 0.258
P3 -0.731 -0.804 -1.121 -0.361 -3.238 -4.116
O4 -1.774 -0.420 -2.124 0.915 0.794 1.574
O5 0.288 -1.811 -1.997 -0.133 0.121 1.593
C6 0.727 -1.600 -3.428 -3.386 10.108 6.397
C7 0.245 0.383 -0.164 3.495 -4.741 -4.683
C8 1.245 -0.462 0.870 4.664 10.074 -8.627
C9 2.048 0.934 1.373 -8.295 -11.524 13.558
C10 1.049 1.849 2.135 0.864 -4.693 -0.725
C11 0.107 2.382 1.194 -2.416 0.602 -1.981
S12 -0.946 3.594 1.938 -1.734 -0.541 1.520
C13 -0.711 1.132 0.433 -4.280 9.390 3.358
H14 -1.582 -3.639 -0.856 0.140 -0.514 -0.796
H15 -2.716 -3.226 0.488 1.273 0.402 -1.217
H16 -3.014 -2.399 -1.021 1.482 -0.843 -0.092
H17 1.374 -0.630 -3.221 -0.683 -1.959 -1.402
H18 1.242 -2.355 -3.606 4.021 -6.643 -2.419
H19 -0.179 -1.243 -3.835 -0.619 -0.447 -1.688
H20 0.781 1.097 -1.082 -0.929 -2.233 2.696
H21 0.721 -0.934 1.468 -4.673 -4.324 6.087
H22 1.867 -1.010 0.194 0.422 -0.704 0.124
H23 2.701 0.312 2.222 -0.899 2.322 -1.842
H24 2.572 1.284 0.773 8.210 5.654 -9.956
H25 1.691 2.425 2.635 1.801 3.417 1.838
H26 0.579 1.232 2.944 -0.044 0.390 -0.824
H27 0.510 3.069 0.423 0.527 -0.906 0.009
H28 -1.551 2.717 2.859 0.551 1.020 -0.854
H29 -1.396 0.864 1.237 0.375 -1.296 -0.052
H30 -1.458 1.768 -0.250 1.686 -1.656 0.846